A molecule relaxed and distorted, calculated positions (Å). Atoms in the order of the SMILES, hydrogens last

C=CC(=O)OCS(C)(=O)=O

Relaxed:
| atom | x (Å) | y (Å) | z (Å) |
| --- | --- | --- | --- |
| C1 | -1.931 | -2.839 | 0.192 |
| C2 | -0.849 | -2.220 | 0.660 |
| C3 | -0.751 | -0.748 | 0.593 |
| O4 | -1.574 | 0.000 | 0.133 |
| O5 | 0.426 | -0.333 | 1.126 |
| C6 | 0.640 | 1.062 | 1.145 |
| S7 | 1.613 | 1.636 | -0.250 |
| C8 | 0.564 | 1.437 | -1.653 |
| O9 | 2.739 | 0.767 | -0.403 |
| O10 | 1.794 | 3.037 | -0.008 |
| H11 | -2.743 | -2.266 | -0.235 |
| H12 | -2.022 | -3.913 | 0.230 |
| H13 | -0.013 | -2.748 | 1.094 |
| H14 | 1.258 | 1.294 | 2.009 |
| H15 | -0.294 | 1.618 | 1.163 |
| H16 | -0.367 | 1.969 | -1.487 |
| H17 | 0.389 | 0.380 | -1.828 |
| H18 | 1.120 | 1.871 | -2.482 |

0.485 eV higher:
| atom | x (Å) | y (Å) | z (Å) |
| --- | --- | --- | --- |
| C1 | -1.931 | -2.839 | 0.192 |
| C2 | -0.849 | -2.220 | 0.660 |
| C3 | -0.751 | -0.748 | 0.593 |
| O4 | -1.574 | 0.000 | 0.133 |
| O5 | 0.426 | -0.333 | 1.126 |
| C6 | 0.640 | 1.062 | 1.145 |
| S7 | 1.613 | 1.636 | -0.250 |
| C8 | 0.564 | 1.437 | -1.653 |
| O9 | 2.739 | 0.767 | -0.403 |
| O10 | 1.812 | 3.177 | 0.017 |
| H11 | -2.743 | -2.266 | -0.235 |
| H12 | -2.022 | -3.913 | 0.230 |
| H13 | -0.013 | -2.748 | 1.094 |
| H14 | 1.258 | 1.294 | 2.009 |
| H15 | -0.294 | 1.618 | 1.163 |
| H16 | -0.367 | 1.969 | -1.487 |
| H17 | 0.389 | 0.380 | -1.828 |
| H18 | 1.120 | 1.871 | -2.482 |